# Addition of hydrogen cyanide to the carbonyl group with C#N by substituent (calculated, isolated molecules, 298.15 K, machine-learned potential, ±0.7 kcal/mol)

| substituent | molecule | product | reaction enthalpy (kcal/mol) |
| --- | --- | --- | --- |
| acetoxy | CC(=O)OC1CCC1=O | CC(=O)OC1CCC1(O)C#N | -17.0 |
| dimethylamino | CN(C)C1CCC1=O | CN(C)C1CCC1(O)C#N | -15.0 |
| fluoro | O=C1CCC1F | N#CC1(O)CCC1F | -14.1 |
| amino | NC1CCC1=O | N#CC1(O)CCC1N | -14.1 |
| nitro | O=C1CCC1[N+](=O)[O-] | N#CC1(O)CCC1[N+](=O)[O-] | -13.7 |
| trifluoromethoxy | O=C1CCC1OC(F)(F)F | N#CC1(O)CCC1OC(F)(F)F | -13.6 |
| 2-hydroxyethyl | O=C1CCC1CCO | N#CC1(O)CCC1CCO | -13.4 |
| bromo | O=C1CCC1Br | N#CC1(O)CCC1Br | -13.2 |
| chloro | O=C1CCC1Cl | N#CC1(O)CCC1Cl | -13.1 |
| methylthio | CSC1CCC1=O | CSC1CCC1(O)C#N | -12.9 |
| allyl | C=CCC1CCC1=O | C=CCC1CCC1(O)C#N | -12.7 |
| propynyl | CC#CC1CCC1=O | CC#CC1CCC1(O)C#N | -12.6 |
| methoxycarbonyl | COC(=O)C1CCC1=O | COC(=O)C1CCC1(O)C#N | -12.4 |
| 2-thienyl | O=C1CCC1c1cccs1 | N#CC1(O)CCC1c1cccs1 | -12.3 |
| ethynyl | C#CC1CCC1=O | C#CC1CCC1(O)C#N | -12.2 |
| carboxy | O=C(O)C1CCC1=O | N#CC1(O)CCC1C(=O)O | -12.2 |
| 4-methoxyphenyl | COc1ccc(C2CCC2=O)cc1 | COc1ccc(C2CCC2(O)C#N)cc1 | -12.1 |
| 2-furyl | O=C1CCC1c1ccco1 | N#CC1(O)CCC1c1ccco1 | -11.9 |
| isopropenyl | C=C(C)C1CCC1=O | C=C(C)C1CCC1(O)C#N | -11.9 |
| cyano | N#CC1CCC1=O | N#CC1CCC1(O)C#N | -11.8 |
| propargyl | C#CCC1CCC1=O | C#CCC1CCC1(O)C#N | -11.7 |
| isopropyl | CC(C)C1CCC1=O | CC(C)C1CCC1(O)C#N | -11.7 |
| ethyl | CCC1CCC1=O | CCC1CCC1(O)C#N | -11.7 |
| hydroxymethyl | O=C1CCC1CO | N#CC1(O)CCC1CO | -11.6 |
| vinyl | C=CC1CCC1=O | C=CC1CCC1(O)C#N | -11.5 |
| cyclobutyl | O=C1CCC1C1CCC1 | N#CC1(O)CCC1C1CCC1 | -11.5 |
| fluoromethyl | O=C1CCC1CF | N#CC1(O)CCC1CF | -11.5 |
| 4-chlorophenyl | O=C1CCC1c1ccc(Cl)cc1 | N#CC1(O)CCC1c1ccc(Cl)cc1 | -11.5 |
| methyl | CC1CCC1=O | CC1CCC1(O)C#N | -11.3 |
| methylsulfonyl | CS(=O)(=O)C1CCC1=O | CS(=O)(=O)C1CCC1(O)C#N | -11.3 |
| cyanomethyl | N#CCC1CCC1=O | N#CCC1CCC1(O)C#N | -11.2 |
| 4-(trifluoromethyl)phenyl | O=C1CCC1c1ccc(C(F)(F)F)cc1 | N#CC1(O)CCC1c1ccc(C(F)(F)F)cc1 | -11.1 |
| 4-pyridyl | O=C1CCC1c1ccncc1 | N#CC1(O)CCC1c1ccncc1 | -11.0 |
| 4-cyanophenyl | N#Cc1ccc(C2CCC2=O)cc1 | N#Cc1ccc(C2CCC2(O)C#N)cc1 | -10.8 |
| carbamoyl | NC(=O)C1CCC1=O | N#CC1(O)CCC1C(N)=O | -10.6 |
| H | O=C1CCC1 | N#CC1(O)CCC1 | -10.4 |
| tert-butyl | CC(C)(C)C1CCC1=O | CC(C)(C)C1CCC1(O)C#N | -9.4 |
| dihydroxyboryl | O=C1CCC1B(O)O | N#CC1(O)CCC1B(O)O | -8.5 |
| dimethylphosphino | CP(C)C1CCC1=O | CP(C)C1CCC1(O)C#N | -8.4 |
| trimethylsilyl | C[Si](C)(C)C1CCC1=O | C[Si](C)(C)C1CCC1(O)C#N | -7.7 |